Bonds broken and formed, computed (isolated molecules, 298.15 K, bond dissociation enthalpies in kJ/mol, from a machine-learned potential, ±2 kJ/mol)

CC(C)(C)COC(=O)CCl + hydrogen chloride, Cl -> CC(C)(Cl)COC(=O)CCl + methane, C: ΔH 8 kJ/mol
  broken: C-C in CC(C)(C)COC(=O)CCl 366, Cl-H in hydrogen chloride, Cl 431
  formed: C-Cl in CC(C)(Cl)COC(=O)CCl 351, C-H in methane, C 438

CC(C)(C)COC(=O)CS + hydrogen bromide, Br -> O=C(CS)OCBr + isobutane, CC(C)C: ΔH 45 kJ/mol
  broken: C-C in CC(C)(C)COC(=O)CS 369, Br-H in hydrogen bromide, Br 365
  formed: C-Br in O=C(CS)OCBr 284, C-H in isobutane, CC(C)C 405